Calculated conformers (isolated molecules, atoms numbered as in the SMILES, hydrogens last, machine-learned potential, ±0.4 kJ/mol)

CC(=O)O/C=C/c1ccc(Cl)cc1

conformer: shape | ΔE (kJ/mol)
1: C1-C2-O4-C5 180°; C2-O4-C5-C6 -177°; C5-C6-C7-C8 -165° | 0.0
2: C1-C2-O4-C5 -178°; C2-O4-C5-C6 2°; C5-C6-C7-C8 -24° | 14.7
3: C1-C2-O4-C5 4°; C2-O4-C5-C6 -149°; C5-C6-C7-C8 -157° | 28.5
4: C1-C2-O4-C5 -5°; C2-O4-C5-C6 153°; C5-C6-C7-C8 -169° | 29.0

CC(=O)O/C=C\c1ccc(Cl)cc1

1: C1-C2-O4-C5 -180°; C2-O4-C5-C6 179°; C5-C6-C7-C8 -179° | 0.0
2: C1-C2-O4-C5 -179°; C2-O4-C5-C6 -178°; C5-C6-C7-C8 177° | 0.1
3: C1-C2-O4-C5 5°; C2-O4-C5-C6 -156°; C5-C6-C7-C8 -4° | 25.8
4: C1-C2-O4-C5 -7°; C2-O4-C5-C6 -82°; C5-C6-C7-C8 -19° | 28.2

Sc1cccnc1-c1ccc(Cl)cc1

1: H15-S1-C2-C3 164°; N6-C7-C8-C9 -47° | 0.0
2: H15-S1-C2-C3 12°; N6-C7-C8-C9 -44° | 0.0